**Computed enthalpies of homolysis (gas phase, 298.15 K, machine-learned potential, ±0.019 eV)**

CN(C)CSCF

bond: radicals formed, enthalpy of homolysis (eV)
C-N: [CH3] + C[N]CSCF, 3.447
C-N: C[N]C + [CH2]SCF, 3.254
C-S: [CH2]N(C)C + FC[S], 2.917
C-S: CN(C)C[S] + [CH2]F, 3.237
C-F: [CH2]SCN(C)C + [F], 4.539
C-H: [CH2]N(C)CSCF + [H], 4.049
C-H: CN(C)[CH]SCF + [H], 3.869
C-H: CN(C)CS[CH]F + [H], 4.134

CN(C)CSCN

C-N: [CH3] + C[N]CSCN, 3.406
C-N: C[N]C + [CH2]SCN, 3.201
C-S: [CH2]N(C)C + NC[S], 2.934
C-S: CN(C)C[S] + [CH2]N, 2.949
C-N: [CH2]SCN(C)C + [NH2], 3.483
C-H: [CH2]N(C)CSCN + [H], 4.131
C-H: CN(C)[CH]SCN + [H], 3.867
C-H: CN(C)CS[CH]N + [H], 3.915
N-H: CN(C)CSC[NH] + [H], 4.396